**Conformers (computed, isolated molecules, atoms numbered as in the SMILES, hydrogens last, ±0.4 kJ/mol)**

**COC(=O)[C@@H]1C[C@@H](S(C)(=O)=O)OC1=O**

conformer  shape                                                ΔE (kJ/mol)
1          C1-O2-C3-O4 3°; O2-C3-C5-C6 -154°; C6-C7-S8-C9 171°  0.0
2          C1-O2-C3-O4 -2°; O2-C3-C5-C6 58°; C6-C7-S8-C9 171°   6.0
3          C1-O2-C3-O4 2°; O2-C3-C5-C6 -152°; C6-C7-S8-C9 172°  7.6

**COC(=O)[C@@H]1C[C@H](S(C)(=O)=O)OC1=O**

conformer  shape                                                 ΔE (kJ/mol)
1          C1-O2-C3-O4 6°; O2-C3-C5-C6 137°; C6-C7-S8-C9 -171°   0.0
2          C1-O2-C3-O4 4°; O2-C3-C5-C6 -155°; C6-C7-S8-C9 -171°  3.9
3          C1-O2-C3-O4 -7°; O2-C3-C5-C6 -45°; C6-C7-S8-C9 -166°  4.2
4          C1-O2-C3-O4 -2°; O2-C3-C5-C6 56°; C6-C7-S8-C9 -171°   5.5

**COC(=O)[C@@H]1C[C@H](S)OC1=O**

conformer  shape                                                 ΔE (kJ/mol)
1          C1-O2-C3-O4 3°; O2-C3-C5-C6 -155°; C6-C7-S8-H19 -40°  0.0
2          C1-O2-C3-O4 4°; O2-C3-C5-C6 -152°; C6-C7-S8-H19 169°  2.3
3          C1-O2-C3-O4 2°; O2-C3-C5-C6 141°; C6-C7-S8-H19 -173°  5.4
4          C1-O2-C3-O4 -3°; O2-C3-C5-C6 54°; C6-C7-S8-H19 169°   5.8
5          C1-O2-C3-O4 -3°; O2-C3-C5-C6 53°; C6-C7-S8-H19 -49°   7.0

**COC(=O)[C@@H]1C[C@@H](SC)C(=O)O1**

conformer  shape                                                 ΔE (kJ/mol)
1          C1-O2-C3-O4 -1°; O2-C3-C5-C6 -98°; C6-C7-S8-C9 -173°  0.0
2          C1-O2-C3-O4 -1°; O2-C3-C5-C6 -91°; C6-C7-S8-C9 176°   0.4
3          C1-O2-C3-O4 -1°; O2-C3-C5-C6 83°; C6-C7-S8-C9 -171°   1.8
4          C1-O2-C3-O4 -1°; O2-C3-C5-C6 -97°; C6-C7-S8-C9 71°    2.6
5          C1-O2-C3-O4 -2°; O2-C3-C5-C6 83°; C6-C7-S8-C9 71°     3.9